**Geometry, calculated (isolated molecules, Å, at the energy minimum)**

22
C7H11FO3
F -2.4020 -2.4089 0.1545
H -0.3949 -1.4627 -1.3547
O 1.0496 -2.1310 0.7964
C 0.7029 1.7611 -0.7344
H -1.3067 0.0434 -1.3886
C -0.4863 -0.4796 -0.8965
H -0.8175 0.3121 1.0830
H 1.7777 3.6031 -0.5985
H -2.9714 -0.4836 0.2317
H 1.6310 -0.1508 -0.5731
H 0.4308 -2.3231 2.9665
C -2.2792 -1.1541 0.7383
C -0.8573 -0.6535 0.5721
H -2.5493 -1.2504 1.7868
O -0.3314 2.2562 -0.3377
O -0.2173 -1.7137 2.5919
C 0.1020 -1.5769 1.2880
C 0.7986 0.3010 -1.1167
H 2.7478 2.1496 -0.2499
H 2.3202 2.5246 -1.9089
H 1.0882 0.2654 -2.1706
C 1.9642 2.5716 -0.8795

Structure: CC(=O)CC[C@@H](CF)C(=O)O

24
C7H13NO3
C -0.8920 1.1629 0.6443
H 1.7614 -1.9138 -0.4944
O 0.6275 0.3586 -2.0150
H 3.0175 1.0899 -2.3236
C -0.7797 -0.2625 1.1884
H -2.9033 0.0994 0.2275
N -1.7773 1.2157 -0.5242
H -2.0793 2.1640 -0.6970
O -3.1862 -0.5190 0.9477
H 0.1090 1.5492 0.4285
H -0.7697 -1.3020 -0.7193
H 1.8470 -0.6824 0.7304
H -0.1393 -0.2379 2.0717
H 3.1318 1.1899 -0.5526
O -2.1834 -1.5324 2.6497
C 1.5116 0.0088 -1.2597
H -1.3177 1.7985 1.4209
C -0.1778 -1.2697 0.1967
H -1.2710 0.9021 -1.3451
C 1.2789 -0.9931 -0.1507
H 3.6359 -0.2821 -1.3619
C -2.1124 -0.8224 1.6804
C 2.9150 0.5342 -1.3973
H -0.2466 -2.2560 0.6547

Structure: CC(=O)CC[C@@H](CN)C(=O)O

18
C5H9NO3
C -1.7074 1.1526 1.0174
H -0.8262 -0.8065 1.2224
C -0.9715 -0.0430 0.4549
H -0.3780 -1.9985 -0.7227
C 2.7194 0.0675 -0.4770
C 1.3721 -0.5088 -0.1475
H -2.6898 0.8514 1.3686
N 0.3561 0.3637 0.0074
H 3.0595 -0.3605 -1.4168
H -1.1486 1.5837 1.8463
H -1.8565 1.9052 0.2448
C -1.7619 -0.6936 -0.6895
H 2.7113 1.1520 -0.5520
O -1.2280 -1.8132 -1.1764
O -2.7902 -0.2382 -1.1101
H 0.5206 1.3426 -0.1445
H 3.4184 -0.2359 0.2990
O 1.2006 -1.7204 -0.0243

Structure: CC(=O)N[C@@H](C)C(=O)O

21
C6H8F3NO3
H 1.4770 -1.9612 -0.7557
H 1.9266 1.2129 2.1778
C 1.8570 0.1371 2.3194
O 1.4846 -1.7450 -1.7152
O 1.3957 -1.7711 0.9511
F -2.7666 -0.0322 0.5725
F -3.3588 1.6397 -0.6506
C 0.5578 -0.8322 -1.9776
H 0.4363 1.1766 0.4777
C -0.2801 -0.3936 -0.7644
H -0.9226 1.4581 -1.6763
C -2.3063 1.0000 -0.1409
H 1.2246 -0.0632 3.1830
N 0.5564 0.2013 0.2701
C -1.3596 0.5672 -1.2283
H 2.8413 -0.2760 2.5158
C 1.2636 -0.5624 1.1317
F -1.7227 1.8471 0.7310
H -1.9473 0.0803 -2.0019
O 0.3749 -0.3900 -3.0795
H -0.7318 -1.2937 -0.3399

Structure: CC(=O)N[C@@H](CC(F)(F)F)C(=O)O

25
C8H13NO3
H 2.2692 2.7620 1.9570
H -0.9196 1.8901 0.1771
H 2.0391 1.0683 0.1601
H 0.5194 3.2227 1.7527
H -2.5247 -3.0967 0.6449
C -1.4570 -2.9153 0.5486
C 0.8541 1.0490 2.0332
O -1.6780 -2.0829 -1.6802
H 0.2042 2.3583 -1.0977
H -0.1383 -0.7101 0.6957
H -1.2842 0.4363 -1.6941
H -0.3870 -1.4822 -2.6743
C 1.1219 1.4371 0.5962
O 1.7202 0.6446 -2.3366
H -0.1748 0.9113 2.3379
C 1.2727 2.4514 1.6862
C 0.7287 -0.0178 -2.1876
N -0.5478 -0.7987 -0.2183
C -1.2442 -1.9040 -0.5416
H -0.9867 -3.8487 0.2480
H -1.0536 -2.5975 1.5069
H 1.5696 0.4188 2.5395
O 0.4716 -1.0859 -2.9406
C -0.3492 0.3092 -1.1425
C -0.0256 1.5807 -0.3703

Structure: CC(=O)N[C@@H](CC1CC1)C(=O)O

21
C6H10FNO3
H 1.4618 -0.3904 0.7205
H -1.0214 2.8924 -1.1323
H 0.4978 -3.2214 2.1158
C -0.7833 2.8558 -0.0723
H 1.2423 -3.7221 0.6043
C 0.1365 -1.9224 0.4885
H -1.2960 0.2228 0.1185
H 1.9678 -2.4047 1.5508
H -0.4039 3.8227 0.2519
O 0.1909 1.1379 -2.4700
F -1.9642 2.6134 0.6240
H 1.1517 2.0006 -0.2505
C -0.2737 0.3957 -0.2244
H 0.3650 1.7291 1.3181
N 0.5582 -0.6462 0.3649
O -0.9334 -2.2917 0.0090
H -1.0673 -1.4186 -1.4981
C -0.2652 0.2841 -1.7566
O -0.8039 -0.8313 -2.2401
C 0.2068 1.7591 0.2388
C 1.0336 -2.8648 1.2389

Structure: CC(=O)N[C@@H](CCF)C(=O)O